# Tautomeric equilibria (calculated, gas phase, 298.15 K, ±0.4 kcal/mol)

{"tautomer_a": "C=C(O)C#CCN", "tautomer_b": "CC(=O)C#CCN", "delta_h_a_to_b_kcal_per_mol": -10.3, "delta_g_a_to_b_kcal_per_mol": -10.8}
{"tautomer_a": "CC(O)=CC#CCC=O", "tautomer_b": "CC(=O)CC#CCC=O", "delta_h_a_to_b_kcal_per_mol": -0.6, "delta_g_a_to_b_kcal_per_mol": -2.1}
{"tautomer_a": "CC(=O)CC#CC=CO", "tautomer_b": "CC(=O)CC#CCC=O", "delta_h_a_to_b_kcal_per_mol": -1.2, "delta_g_a_to_b_kcal_per_mol": -1.8}
{"tautomer_a": "CC(O)=CC#CC=CO", "tautomer_b": "CC(=O)CC#CCC=O", "delta_h_a_to_b_kcal_per_mol": -3.2, "delta_g_a_to_b_kcal_per_mol": -4.5}
{"tautomer_a": "C=C(O)CC#CCC=O", "tautomer_b": "CC(=O)CC#CCC=O", "delta_h_a_to_b_kcal_per_mol": -10.5, "delta_g_a_to_b_kcal_per_mol": -11.9}
{"tautomer_a": "CC(O)=CC#CCCN", "tautomer_b": "CC(=O)CC#CCCN", "delta_h_a_to_b_kcal_per_mol": -6.0, "delta_g_a_to_b_kcal_per_mol": -6.4}
{"tautomer_a": "C=C(O)CC#CCCN", "tautomer_b": "CC(=O)CC#CCCN", "delta_h_a_to_b_kcal_per_mol": -11.3, "delta_g_a_to_b_kcal_per_mol": -12.0}
{"tautomer_a": "C=C(O)CC#CCCl", "tautomer_b": "CC(=O)CC#CCCl", "delta_h_a_to_b_kcal_per_mol": -11.1, "delta_g_a_to_b_kcal_per_mol": -11.7}
{"tautomer_a": "CC(O)=CC#CCCl", "tautomer_b": "CC(=O)CC#CCCl", "delta_h_a_to_b_kcal_per_mol": -2.6, "delta_g_a_to_b_kcal_per_mol": -3.3}
{"tautomer_a": "CC(O)=CC#CCO", "tautomer_b": "CC(=O)CC#CCO", "delta_h_a_to_b_kcal_per_mol": -2.2, "delta_g_a_to_b_kcal_per_mol": -2.8}
{"tautomer_a": "C=C(O)CC#CCO", "tautomer_b": "CC(=O)CC#CCO", "delta_h_a_to_b_kcal_per_mol": -11.1, "delta_g_a_to_b_kcal_per_mol": -11.7}
{"tautomer_a": "C=C(O)CC#CF", "tautomer_b": "CC(=O)CC#CF", "delta_h_a_to_b_kcal_per_mol": -10.9, "delta_g_a_to_b_kcal_per_mol": -11.5}
{"tautomer_a": "CC(O)=CC#CF", "tautomer_b": "CC(=O)CC#CF", "delta_h_a_to_b_kcal_per_mol": -3.1, "delta_g_a_to_b_kcal_per_mol": -3.7}
{"tautomer_a": "CC(O)=CC#CS", "tautomer_b": "CC(=O)CC#CS", "delta_h_a_to_b_kcal_per_mol": -1.8, "delta_g_a_to_b_kcal_per_mol": -2.8}
{"tautomer_a": "C=C(O)CC=C=S", "tautomer_b": "CC(=O)CC#CS", "delta_h_a_to_b_kcal_per_mol": -0.1, "delta_g_a_to_b_kcal_per_mol": -1.9}
{"tautomer_a": "CC(O)=CC=C=S", "tautomer_b": "CC(=O)CC#CS", "delta_h_a_to_b_kcal_per_mol": 5.3, "delta_g_a_to_b_kcal_per_mol": 3.5}
{"tautomer_a": "C=C(O)NC#CCCN", "tautomer_b": "CC(=O)NC#CCCN", "delta_h_a_to_b_kcal_per_mol": -23.0, "delta_g_a_to_b_kcal_per_mol": -22.9}
{"tautomer_a": "CC(O)=NC#CCCN", "tautomer_b": "CC(=O)NC#CCCN", "delta_h_a_to_b_kcal_per_mol": -3.6, "delta_g_a_to_b_kcal_per_mol": -5.2}